**Proton affinities (computed, gas phase, 298.15 K, from a machine-learned potential, ±2 kJ/mol)**

**CCc1cccc2ccc(C(N)=O)cc12**

ion formed,atom,proton affinity (kJ/mol)
CCc1cccc2ccc(C(N)=[OH+])cc12,O,908.3

**CC(C)(C)CNC(=O)C(N)C(N)=O**

ion formed,atom,proton affinity (kJ/mol)
CC(C)(C)CNC(=[OH+])C(N)C(N)=O,O,925.6
CC(C)(C)CNC(=O)C([NH3+])C(N)=O,N,917.0
CC(C)(C)CNC(=O)C(N)C(N)=[OH+],O,902.2

**CC(=O)OC1COC(C(C)(C)C)C1**

ion formed,atom,proton affinity (kJ/mol)
CC(=[OH+])OC1COC(C(C)(C)C)C1,O,888.6
CC(=O)OC1C[OH+]C(C(C)(C)C)C1,O,885.7
CC(=O)[OH+]C1COC(C(C)(C)C)C1,O,785.8